Distorted molecules: calculated positions (Å) and forces (eV/Å, ±0.009); atoms in the order of the SMILES, hydrogens last

CC[C@H]1CC[C@H](c2ccncc2)C1=O

Energy above the relaxed shape: 0.25 eV

Positions:
C1 2.71 -2.29 2.34
C2 1.71 -2.27 1.18
C3 1.01 -0.91 1.03
C4 1.89 0.27 0.61
C5 0.87 1.28 0.01
C6 -0.04 0.40 -0.80
C7 -1.40 0.97 -1.18
C8 -2.33 0.20 -1.91
C9 -3.55 0.74 -2.25
N10 -3.93 1.97 -1.90
C11 -3.02 2.72 -1.21
C12 -1.76 2.29 -0.86
C13 -0.13 -0.91 0.02
O14 -0.88 -1.82 -0.19
H15 3.48 -1.55 2.16
H16 2.23 -2.07 3.28
H17 3.20 -3.25 2.40
H18 0.97 -3.06 1.30
H19 2.18 -2.48 0.21
H20 0.55 -0.70 1.99
H21 2.42 0.73 1.42
H22 2.56 -0.04 -0.17
H23 1.36 2.06 -0.55
H24 0.29 1.79 0.85
H25 0.48 0.17 -1.71
H26 -2.10 -0.81 -2.18
H27 -4.30 0.14 -2.75
H28 -3.37 3.75 -0.98
H29 -1.14 2.93 -0.29

Forces:
C1 -0.24 0.23 -0.76
C2 -0.27 0.22 -0.20
C3 0.12 -0.48 0.44
C4 -1.32 0.47 0.01
C5 -0.22 0.15 1.79
C6 -1.54 0.27 0.47
C7 0.02 -0.13 -0.42
C8 1.03 0.07 0.45
C9 -0.60 0.77 0.57
N10 0.60 0.39 0.29
C11 -1.45 0.34 -0.88
C12 -0.40 -0.93 -0.05
C13 1.37 0.65 -0.51
O14 -0.69 -0.50 -0.02
H15 0.20 0.19 0.09
H16 -0.08 -0.03 0.08
H17 0.08 -0.30 0.12
H18 -0.11 0.14 0.10
H19 0.31 -0.08 0.15
H20 -0.14 0.27 0.23
H21 0.41 -0.02 0.31
H22 0.55 -0.15 -0.35
H23 0.11 0.28 -0.35
H24 0.74 -0.71 -0.91
H25 0.34 -0.52 -0.73
H26 0.15 -0.23 -0.04
H27 0.12 0.03 -0.14
H28 0.38 -0.79 -0.01
H29 0.55 0.39 0.25

O/C(=C\c1ccco1)COc1ccccc1

Energy above the relaxed shape: 0.59 eV

Positions:
O1 -0.11 2.86 -0.22
C2 -0.22 1.67 0.44
C3 0.76 0.85 0.79
C4 2.19 1.04 0.59
C5 3.26 0.31 0.88
C6 4.43 1.06 0.44
C7 3.96 2.20 -0.10
O8 2.56 2.24 -0.03
C9 -1.67 1.44 0.70
O10 -2.00 0.13 1.16
C11 -1.97 -0.90 0.25
C12 -1.68 -0.80 -1.10
C13 -1.75 -1.86 -1.95
C14 -2.22 -3.10 -1.42
C15 -2.55 -3.21 -0.08
C16 -2.46 -2.11 0.74
H17 0.90 3.06 -0.31
H18 0.46 -0.06 1.23
H19 3.28 -0.63 1.32
H20 5.45 0.80 0.48
H21 4.40 3.10 -0.54
H22 -2.07 2.12 1.38
H23 -2.26 1.61 -0.27
H24 -1.28 0.15 -1.53
H25 -1.48 -1.80 -2.99
H26 -2.30 -3.97 -2.08
H27 -2.94 -4.14 0.30
H28 -2.73 -2.15 1.83

Forces:
O1 2.85 0.22 0.12
C2 -1.13 1.22 -0.50
C3 1.54 -0.16 -0.11
C4 -2.23 1.59 -0.71
C5 2.14 0.58 -0.43
C6 -1.06 -0.15 0.06
C7 -1.10 1.15 -0.40
O8 1.30 -0.83 0.39
C9 -0.82 -1.74 -2.94
O10 0.60 0.13 -0.22
C11 -1.15 0.07 0.76
C12 1.48 2.70 -0.77
C13 -0.94 -2.43 0.60
C14 0.47 0.27 -1.02
C15 -0.10 0.18 -0.47
C16 0.10 0.13 1.78
H17 -2.45 -0.39 0.09
H18 -0.21 -0.81 0.57
H19 -0.11 -1.17 0.60
H20 0.51 -0.30 0.14
H21 -0.12 -0.66 0.27
H22 -0.39 1.00 1.36
H23 1.02 -0.05 1.20
H24 -0.50 -0.84 0.62
H25 0.02 0.16 -0.03
H26 0.03 0.33 0.26
H27 -0.02 -0.19 0.12
H28 0.25 0.00 -1.35

OCCc1cc(O)on1

Energy above the relaxed shape: 1.10 eV

Positions:
O1 1.62 0.56 2.15
C2 0.51 -0.30 2.23
C3 0.26 -1.06 0.94
C4 -0.10 -0.19 -0.22
C5 -0.52 -0.58 -1.52
C6 -0.71 0.60 -2.15
O7 -1.11 0.88 -3.38
O8 -0.43 1.63 -1.35
N9 -0.04 1.12 -0.10
H10 1.37 1.42 1.28
H11 0.72 -1.01 3.03
H12 -0.40 0.25 2.50
H13 1.16 -1.63 0.68
H14 -0.54 -1.79 1.08
H15 -0.67 -1.57 -1.91
H16 -1.14 1.84 -3.49

Forces:
O1 -0.68 3.69 -3.51
C2 -0.03 0.43 -0.34
C3 0.00 -0.01 0.02
C4 0.01 -0.09 0.04
C5 0.01 -0.03 0.04
C6 -0.02 0.05 -0.05
O7 0.01 -0.03 0.06
O8 0.01 0.07 -0.05
N9 0.03 0.04 -0.05
H10 0.65 -4.09 3.79
H11 0.08 -0.02 0.06
H12 -0.04 -0.04 0.00
H13 0.00 0.01 -0.01
H14 -0.03 -0.03 -0.01
H15 0.00 0.03 0.02
H16 0.00 0.02 -0.01

C[Si](C)(C)C1CCCCC1

Energy above the relaxed shape: 6.14 eV

Positions:
C1 -2.63 -1.15 0.04
Si2 -1.29 -0.61 -1.00
C3 -1.77 0.88 -2.08
C4 -0.65 -1.96 -2.19
C5 0.23 -0.34 0.24
C6 1.46 0.03 -0.45
C7 2.60 0.35 0.61
C8 2.28 1.40 1.39
C9 0.94 1.06 2.28
C10 -0.26 0.68 1.35
H11 -2.65 -2.04 0.60
H12 -3.09 -0.59 0.72
H13 -3.54 -1.60 -0.65
H14 -0.83 1.33 -2.44
H15 -1.93 1.73 -1.09
H16 -2.48 0.75 -2.52
H17 0.09 -1.72 -2.86
H18 -1.49 -2.26 -2.74
H19 -0.37 -2.83 -1.68
H20 0.45 -1.20 0.77
H21 1.30 1.01 -0.99
H22 1.93 -0.67 -1.09
H23 3.55 0.76 0.04
H24 2.90 -0.49 1.15
H25 1.99 2.57 1.06
H26 3.12 1.61 2.31
H27 0.49 1.86 3.03
H28 1.15 0.14 2.89
H29 -1.11 0.38 1.90
H30 -0.45 1.70 0.82

Forces:
C1 -3.14 -3.81 -3.72
Si2 3.23 -0.38 -0.48
C3 14.80 4.42 13.74
C4 -2.04 0.84 1.89
C5 -3.34 1.60 -0.66
C6 1.95 3.23 1.02
C7 2.43 -0.63 -7.03
C8 -2.77 7.91 9.06
C9 -0.77 -0.38 0.79
C10 2.96 2.48 -2.11
H11 1.55 -1.67 0.78
H12 -1.72 3.35 2.23
H13 1.78 1.65 1.00
H14 -0.66 -0.37 -0.87
H15 -0.20 -2.19 -2.83
H16 -13.82 -1.87 -9.32
H17 1.80 0.96 -1.43
H18 -1.26 -0.41 -1.13
H19 0.65 -1.27 1.04
H20 -0.10 -2.32 0.96
H21 0.37 -1.03 0.19
H22 -0.30 -0.99 -0.97
H23 -1.44 -1.48 0.55
H24 0.33 -1.54 0.91
H25 1.18 -3.31 -0.25
H26 -1.97 -0.44 -2.54
H27 1.55 -1.14 -1.45
H28 0.04 0.80 -0.34
H29 -0.81 -0.42 0.36
H30 -0.27 -1.61 0.63